# Tautomeric equilibria (calculated, isolated molecules, 298.15 K, machine-learned potential, ±0.5 kcal/mol)

{"tautomer_a": "NC(S)C(=O)OCBr", "tautomer_b": "NC(S)=C(O)OCBr", "delta_h_a_to_b_kcal_per_mol": 18.3, "delta_g_a_to_b_kcal_per_mol": 18.4}
{"tautomer_a": "NC(S)C(=O)OCBr", "tautomer_b": "N=C(S)C(O)OCBr", "delta_h_a_to_b_kcal_per_mol": 10.2, "delta_g_a_to_b_kcal_per_mol": 10.6}
{"tautomer_a": "NC(S)C(=O)OCBr", "tautomer_b": "NC(=S)C(O)OCBr", "delta_h_a_to_b_kcal_per_mol": 1.1, "delta_g_a_to_b_kcal_per_mol": 1.9}
{"tautomer_a": "NC(S)C(=O)OCC(=O)O", "tautomer_b": "NC(S)C(=O)OC=C(O)O", "delta_h_a_to_b_kcal_per_mol": 25.4, "delta_g_a_to_b_kcal_per_mol": 25.8}
{"tautomer_a": "NC(S)C(=O)OCC(=O)O", "tautomer_b": "NC(S)=C(O)OCC(=O)O", "delta_h_a_to_b_kcal_per_mol": 21.3, "delta_g_a_to_b_kcal_per_mol": 21.8}
{"tautomer_a": "NC(S)C(=O)OCC(=O)O", "tautomer_b": "NC(S)=C(O)OC=C(O)O", "delta_h_a_to_b_kcal_per_mol": 46.5, "delta_g_a_to_b_kcal_per_mol": 46.1}
{"tautomer_a": "NC(S)C(=O)OCC(=O)O", "tautomer_b": "N=C(S)C(O)OC=C(O)O", "delta_h_a_to_b_kcal_per_mol": 40.6, "delta_g_a_to_b_kcal_per_mol": 40.2}
{"tautomer_a": "NC(S)C(=O)OCC1CC1", "tautomer_b": "N=C(S)C(O)OCC1CC1", "delta_h_a_to_b_kcal_per_mol": 15.4, "delta_g_a_to_b_kcal_per_mol": 15.9}
{"tautomer_a": "NC(S)C(=O)OCC1CC1", "tautomer_b": "NC(=S)C(O)OCC1CC1", "delta_h_a_to_b_kcal_per_mol": 6.7, "delta_g_a_to_b_kcal_per_mol": 7.3}
{"tautomer_a": "NC(S)C(=O)OCC1CC1", "tautomer_b": "NC(S)=C(O)OCC1CC1", "delta_h_a_to_b_kcal_per_mol": 22.6, "delta_g_a_to_b_kcal_per_mol": 22.0}
{"tautomer_a": "NC(S)C(=O)OCF", "tautomer_b": "NC(S)=C(O)OCF", "delta_h_a_to_b_kcal_per_mol": 20.6, "delta_g_a_to_b_kcal_per_mol": 20.7}
{"tautomer_a": "NC(S)C(=O)OCF", "tautomer_b": "N=C(S)C(O)OCF", "delta_h_a_to_b_kcal_per_mol": 12.4, "delta_g_a_to_b_kcal_per_mol": 12.7}
{"tautomer_a": "NC(S)C(=O)OCF", "tautomer_b": "NC(=S)C(O)OCF", "delta_h_a_to_b_kcal_per_mol": 3.7, "delta_g_a_to_b_kcal_per_mol": 4.4}
{"tautomer_a": "NC(S)C(=O)OCO", "tautomer_b": "N=C(S)C(O)OCO", "delta_h_a_to_b_kcal_per_mol": 15.9, "delta_g_a_to_b_kcal_per_mol": 16.1}
{"tautomer_a": "NC(S)C(=O)OCO", "tautomer_b": "NC(S)=C(O)OCO", "delta_h_a_to_b_kcal_per_mol": 21.8, "delta_g_a_to_b_kcal_per_mol": 21.7}
{"tautomer_a": "NC(S)C(=O)OCO", "tautomer_b": "NC(=S)C(O)OCO", "delta_h_a_to_b_kcal_per_mol": 7.8, "delta_g_a_to_b_kcal_per_mol": 8.4}
{"tautomer_a": "NC(S)C(=O)OC[N+](=O)[O-]", "tautomer_b": "N=C(S)C(O)OC=[N+]([O-])O", "delta_h_a_to_b_kcal_per_mol": 25.7, "delta_g_a_to_b_kcal_per_mol": 26.1}
{"tautomer_a": "NC(S)C(=O)OC[N+](=O)[O-]", "tautomer_b": "NC(S)=C(O)OC=[N+]([O-])O", "delta_h_a_to_b_kcal_per_mol": 36.6, "delta_g_a_to_b_kcal_per_mol": 36.6}
{"tautomer_a": "NC(S)C(=O)OC[N+](=O)[O-]", "tautomer_b": "NC(S)C(=O)OC=[N+]([O-])O", "delta_h_a_to_b_kcal_per_mol": 16.7, "delta_g_a_to_b_kcal_per_mol": 16.2}
{"tautomer_a": "NC(S)C(=O)OC[N+](=O)[O-]", "tautomer_b": "N=C(S)C(O)OC[N+](=O)[O-]", "delta_h_a_to_b_kcal_per_mol": 11.2, "delta_g_a_to_b_kcal_per_mol": 11.7}
{"tautomer_a": "NCC(N)C(=O)OCBr", "tautomer_b": "NC=C(N)C(O)OCBr", "delta_h_a_to_b_kcal_per_mol": 15.1, "delta_g_a_to_b_kcal_per_mol": 14.9}
{"tautomer_a": "NCC(N)C(=O)OCBr", "tautomer_b": "NCC(N)=C(O)OCBr", "delta_h_a_to_b_kcal_per_mol": 19.3, "delta_g_a_to_b_kcal_per_mol": 19.3}
{"tautomer_a": "NCC(N)C(=O)OCBr", "tautomer_b": "N=C(CN)C(O)OCBr", "delta_h_a_to_b_kcal_per_mol": 12.9, "delta_g_a_to_b_kcal_per_mol": 12.9}
{"tautomer_a": "NCC(N)C(=O)OCBr", "tautomer_b": "N=CC(N)C(O)OCBr", "delta_h_a_to_b_kcal_per_mol": 15.4, "delta_g_a_to_b_kcal_per_mol": 15.9}
{"tautomer_a": "NCC(N)C(=O)OCC(N)=O", "tautomer_b": "N=CC(N)C(O)OC=C(N)O", "delta_h_a_to_b_kcal_per_mol": 46.9, "delta_g_a_to_b_kcal_per_mol": 46.1}
{"tautomer_a": "NCC(N)C(=O)OCC(N)=O", "tautomer_b": "NCC(N)C(=O)OC=C(N)O", "delta_h_a_to_b_kcal_per_mol": 28.0, "delta_g_a_to_b_kcal_per_mol": 27.0}
{"tautomer_a": "NCC(N)C(=O)OCC(N)=O", "tautomer_b": "N=CC(N)C(O)OCC(=N)O", "delta_h_a_to_b_kcal_per_mol": 34.7, "delta_g_a_to_b_kcal_per_mol": 34.6}
{"tautomer_a": "NCC(N)C(=O)OCC(N)=O", "tautomer_b": "N=C(CN)C(O)OC=C(N)O", "delta_h_a_to_b_kcal_per_mol": 43.5, "delta_g_a_to_b_kcal_per_mol": 42.3}